Interaction energies (calculated, gas phase, molecules kept rigid in the shapes that they have in contact, zero with the same shapes far apart, ±0.4 kJ/mol)

**CC#C[SiH2]OC and chloromethane (CCl), C···Cl**

distance (Å): interaction energy (kJ/mol)
3.35: -11.8
3.55: -16.3
3.75: -17.3
3.95: -16.6
4.15: -15.1
4.45: -12.5
4.75: -10.0
5.25: -6.7
5.75: -4.5
6.75: -2.1
7.75: -1.1
9.75: -0.4

**CC=C=COC and formaldehyde (C=O), C···C**

3.15: -7.6
3.35: -13.5
3.55: -14.9
3.75: -14.1
3.95: -12.5
4.25: -9.8
4.55: -7.4
5.05: -4.7
5.55: -3.0
6.55: -1.4
7.55: -0.8
9.55: -0.3

**C=C/C=C/Br and thiophene (c1ccsc1), Br···S**

3.85: -11.1
4.05: -15.3
4.25: -16.3
4.45: -15.7
4.65: -14.4
4.95: -11.9
5.25: -9.5
5.75: -6.3
6.25: -4.1
7.25: -1.8
8.25: -0.9
10.25: -0.3

**C[C@@](N)(Cl)C#N and acetone (CC(C)=O), Cl···C**

3.09: -20.9
3.29: -32.8
3.49: -35.6
3.69: -33.9
3.89: -30.3
4.19: -24.0
4.49: -18.5
4.99: -11.9
5.49: -7.7
6.49: -3.6
7.49: -2.0
9.49: -0.8